## Computed geometry and vibrations (isolated molecules, Å, at the energy minimum)

### COc1ccc(BCC2CCC2)cc1, C12H17BO

31
COc1ccc(BCC2CCC2)cc1 C12H17BO
C -3.437 -1.263 -4.200
O -3.295 -1.503 -2.811
C -2.107 -1.188 -2.246
C -1.025 -0.649 -2.941
C 0.146 -0.365 -2.247
C 0.285 -0.605 -0.873
B 1.605 -0.263 -0.163
C 1.885 -0.448 1.368
C 2.002 0.917 2.043
C 0.727 1.781 2.198
C 1.264 2.244 3.568
C 2.171 0.994 3.578
C -0.832 -1.152 -0.209
C -2.007 -1.438 -0.873
H -4.441 -1.582 -4.455
H -3.320 -0.203 -4.429
H -2.713 -1.843 -4.775
H -1.085 -0.449 -3.999
H 0.983 0.057 -2.787
H 2.471 0.232 -0.831
H 1.122 -1.030 1.892
H 2.837 -0.976 1.496
H 2.783 1.511 1.563
H 0.515 2.533 1.440
H -0.150 1.141 2.316
H 1.852 3.156 3.473
H 0.552 2.364 4.382
H 1.670 0.150 4.055
H 3.178 1.085 3.978
H -0.772 -1.353 0.853
H -2.863 -1.855 -0.362

Vibrational wavenumbers, cm⁻¹: 3, 34, 54, 78, 124, 141, 176, 217, 234, 264, 298, 320, 384, 422, 434, 453, 525, 542, 608, 642, 691, 731, 754, 784, 808, 827, 839, 855, 885, 910, 936, 954, 970, 974, 986, 992, 1028, 1031, 1072, 1078, 1115, 1132, 1140, 1181, 1183, 1196, 1209, 1214, 1230, 1256, 1260, 1264, 1278, 1295, 1300, 1320, 1340, 1344, 1379, 1441, 1468, 1480, 1481, 1490, 1508, 1516, 1517, 1551, 1607, 1645, 2559, 3006, 3027, 3039, 3046, 3052, 3061, 3066, 3098, 3107, 3111, 3128, 3163, 3176, 3181, 3205, 3219
Zero-point energy: 698 kJ/mol
Entropy at 298.15 K (vibrations below 60 cm^-1 counted as 60): 489.3 J/(mol K)
Rotational constants (GHz): 2.002, 0.252, 0.242

### COc1ccc(BCCCO)cc1, C10H15BO2

28
COc1ccc(BCCCO)cc1 C10H15BO2
C -3.276 -3.234 0.504
O -1.918 -3.446 0.847
C -1.094 -2.373 0.803
C -1.499 -1.086 0.448
C -0.564 -0.058 0.443
C 0.782 -0.272 0.775
B 1.828 0.852 0.745
C 1.512 2.361 0.437
C 1.874 2.713 -1.019
C 0.931 2.091 -2.035
O -0.421 2.498 -1.849
C 1.153 -1.588 1.119
C 0.240 -2.622 1.142
H -3.370 -2.876 -0.522
H -3.760 -4.200 0.597
H -3.747 -2.522 1.183
H -2.522 -0.879 0.175
H -0.890 0.932 0.149
H 2.973 0.543 0.926
H 0.467 2.625 0.606
H 2.116 2.991 1.095
H 1.862 3.798 -1.153
H 2.891 2.385 -1.250
H 1.262 2.329 -3.049
H 0.917 1.006 -1.936
H -0.459 3.449 -1.963
H 2.186 -1.788 1.373
H 0.525 -3.629 1.410

Vibrational wavenumbers, cm⁻¹: 33, 49, 69, 86, 124, 138, 203, 238, 253, 266, 284, 307, 320, 367, 426, 468, 494, 523, 528, 638, 698, 732, 789, 815, 830, 840, 852, 889, 895, 981, 986, 997, 1019, 1030, 1046, 1077, 1105, 1113, 1135, 1143, 1178, 1182, 1203, 1213, 1274, 1293, 1299, 1330, 1344, 1353, 1378, 1386, 1427, 1442, 1479, 1483, 1491, 1508, 1517, 1518, 1552, 1606, 1645, 2557, 3009, 3024, 3027, 3034, 3055, 3087, 3097, 3098, 3161, 3176, 3184, 3205, 3219, 3838
Zero-point energy: 620 kJ/mol
Entropy at 298.15 K (vibrations below 60 cm^-1 counted as 60): 483.3 J/(mol K)
Rotational constants (GHz): 1.553, 0.385, 0.328

### COc1ccc(BCCF)cc1, C9H12BFO

24
COc1ccc(BCCF)cc1 C9H12BFO
C 1.897 -0.267 4.180
O 2.230 0.294 2.922
C 1.343 0.128 1.915
C 1.707 0.702 0.691
C 0.867 0.586 -0.396
C -0.363 -0.100 -0.315
B -1.318 -0.241 -1.507
C -1.006 0.362 -2.925
C -2.079 0.103 -3.949
F -1.735 0.662 -5.178
C -0.694 -0.662 0.925
C 0.136 -0.559 2.036
H 1.788 -1.350 4.110
H 2.724 -0.027 4.839
H 0.977 0.168 4.573
H 2.649 1.229 0.629
H 1.164 1.035 -1.335
H -2.341 -0.841 -1.329
H -0.054 -0.040 -3.286
H -0.847 1.442 -2.829
H -2.225 -0.964 -4.113
H -3.030 0.545 -3.651
H -1.631 -1.195 1.021
H -0.160 -1.007 2.971

Vibrational wavenumbers, cm⁻¹: 14, 42, 70, 94, 130, 179, 212, 225, 253, 311, 313, 423, 449, 472, 517, 556, 564, 641, 736, 752, 827, 836, 842, 854, 971, 974, 994, 1021, 1021, 1030, 1075, 1078, 1119, 1140, 1182, 1196, 1213, 1221, 1233, 1295, 1321, 1328, 1342, 1356, 1411, 1442, 1456, 1480, 1508, 1517, 1523, 1552, 1608, 1646, 2566, 3014, 3029, 3051, 3055, 3101, 3109, 3163, 3176, 3177, 3206, 3220
Zero-point energy: 511 kJ/mol
Entropy at 298.15 K (vibrations below 60 cm^-1 counted as 60): 459.1 J/(mol K)
Rotational constants (GHz): 3.980, 0.298, 0.279

### COc1ccc(BCCN)cc1, C9H14BNO

26
COc1ccc(BCCN)cc1 C9H14BNO
C -1.288 4.396 -2.147
O -1.008 3.070 -2.559
C -0.684 2.178 -1.593
C -0.411 0.879 -2.040
C -0.074 -0.101 -1.129
C 0.007 0.165 0.253
B 0.379 -0.908 1.291
C 0.691 -2.397 0.910
C 1.081 -3.298 2.068
N 1.426 -4.637 1.590
C -0.271 1.475 0.662
C -0.614 2.481 -0.235
H -0.424 4.846 -1.658
H -2.146 4.425 -1.474
H -1.520 4.945 -3.054
H -0.473 0.676 -3.099
H 0.134 -1.099 -1.491
H 0.424 -0.566 2.440
H 1.481 -2.428 0.150
H -0.191 -2.812 0.403
H 0.272 -3.297 2.809
H 1.961 -2.888 2.566
H 1.657 -5.244 2.366
H 0.627 -5.052 1.128
H -0.217 1.713 1.717
H -0.821 3.476 0.127

Vibrational wavenumbers, cm⁻¹: 12, 42, 71, 91, 128, 178, 208, 230, 253, 259, 311, 318, 423, 451, 466, 514, 554, 558, 641, 735, 751, 820, 830, 841, 846, 874, 966, 972, 991, 994, 1021, 1029, 1078, 1082, 1099, 1135, 1166, 1183, 1196, 1212, 1218, 1281, 1295, 1327, 1334, 1341, 1364, 1419, 1441, 1444, 1480, 1508, 1517, 1523, 1551, 1608, 1646, 1657, 2561, 2981, 2984, 3028, 3028, 3067, 3099, 3162, 3175, 3175, 3204, 3219, 3493, 3580
Zero-point energy: 576 kJ/mol
Entropy at 298.15 K (vibrations below 60 cm^-1 counted as 60): 467.0 J/(mol K)
Rotational constants (GHz): 3.922, 0.309, 0.288

### COc1ccc(BCOC(C)=O)cc1, C10H13BO3

27
COc1ccc(BCOC(C)=O)cc1 C10H13BO3
C -5.016 1.983 -0.937
O -4.193 0.932 -1.412
C -2.962 0.813 -0.867
C -2.457 1.653 0.124
C -1.173 1.428 0.607
C -0.364 0.387 0.134
B 1.043 0.189 0.711
C 1.967 -0.971 0.206
O 3.240 -0.958 0.879
C 4.075 -1.952 0.536
C 5.391 -1.834 1.248
O 3.798 -2.813 -0.261
C -0.912 -0.442 -0.868
C -2.183 -0.239 -1.363
H -4.560 2.955 -1.126
H -5.945 1.904 -1.491
H -5.216 1.873 0.129
H -3.045 2.468 0.519
H -0.783 2.081 1.377
H 1.433 0.933 1.557
H 2.136 -0.902 -0.873
H 1.496 -1.948 0.357
H 5.810 -2.825 1.386
H 5.280 -1.323 2.198
H 6.070 -1.258 0.621
H -0.326 -1.261 -1.264
H -2.603 -0.873 -2.130

Vibrational wavenumbers, cm⁻¹: 20, 27, 30, 54, 70, 114, 167, 170, 188, 200, 253, 285, 315, 374, 421, 431, 472, 520, 562, 567, 618, 639, 655, 738, 753, 830, 841, 844, 918, 952, 970, 980, 993, 1021, 1028, 1057, 1072, 1077, 1112, 1141, 1182, 1198, 1214, 1253, 1264, 1294, 1305, 1334, 1343, 1384, 1409, 1443, 1459, 1481, 1485, 1491, 1508, 1516, 1554, 1608, 1647, 1792, 2617, 3020, 3030, 3054, 3066, 3101, 3145, 3164, 3173, 3178, 3179, 3206, 3221
Zero-point energy: 567 kJ/mol
Entropy at 298.15 K (vibrations below 60 cm^-1 counted as 60): 509.8 J/(mol K)
Rotational constants (GHz): 3.065, 0.205, 0.193